A distorted molecule, computed positions (nm) and forces (kJ/mol/nm, ±9). Atoms in the order of the SMILES, hydrogens last

**C#CC/N=C\C=C\F**

Energy above the relaxed shape: 411.5 kJ/mol

C1: at (0.2003, -0.1812, 0.0023); force (21867, -6964, 14457)
C2: at (0.1191, -0.1530, -0.0588); force (-21132, 6159, -14690)
C3: at (-0.0207, -0.1208, -0.1350); force (5452, -547, -2762)
N4: at (-0.0209, 0.0176, -0.1649); force (-414, 1414, -518)
C5: at (-0.0521, 0.1036, -0.0782); force (1085, -608, 3261)
C6: at (-0.0651, 0.0842, 0.0754); force (1464, -10741, -5714)
C7: at (-0.0841, 0.1668, 0.1619); force (-1386, 7900, 5363)
F8: at (-0.1022, 0.1421, 0.2925); force (239, -278, -107)
H9: at (0.3068, -0.2107, 0.0522); force (-3535, 930, -1335)
H10: at (-0.0949, -0.1456, -0.0715); force (-2487, -1329, 1677)
H11: at (-0.0214, -0.1658, -0.2451); force (-103, -7, 2782)
H12: at (-0.0355, 0.2049, -0.0993); force (-331, 1402, -765)
H13: at (-0.0517, -0.0361, 0.1274); force (-521, 3421, -1854)
H14: at (-0.0864, 0.2763, 0.1429); force (-196, -754, 207)